Reaction energies, computed (gas phase, 298.15 K, ±0.4 to 0.8 kcal/mol):

reaction: ΔH (kcal/mol)
- NCCCO + ClCl = NC(Cl)CCO + Cl: -35.5
- NCCCO = NCCC=O + [H][H]: 18.0
- NCCC[N+](=O)[O-] + ClCl = NCC(Cl)C[N+](=O)[O-] + Cl: -29.1
- NCCC[N+](=O)[O-] + ClCl = NCCC(Cl)[N+](=O)[O-] + Cl: -25.2
- NCCCc1ccc([N+](=O)[O-])cc1 + ClCl = NCCC(Cl)c1ccc([N+](=O)[O-])cc1 + Cl: -29.6
- NCCCc1ccc([N+](=O)[O-])cc1 + ClCl = NCCCc1ccc([N+](=O)[O-])cc1Cl + Cl: -28.8